Bond dissociation enthalpy by substituent, computed (gas phase, 298.15 K, from a machine-learned potential, ±0.6 kcal/mol)

substituent,molecule,product,bond dissociation enthalpy (kcal/mol)
vinyl,C=CCSCc1ccccc1,[CH2]C=C + [S]Cc1ccccc1,62.2
ethynyl,C#CCSCc1ccccc1,C#C[CH2] + [S]Cc1ccccc1,64.0
4-aminophenyl,Nc1ccc(CSCc2ccccc2)cc1,[CH2]c1ccc(N)cc1 + [S]Cc1ccccc1,64.2
phenyl,c1ccc(CSCc2ccccc2)cc1,[CH2]c1ccccc1 + [S]Cc1ccccc1,64.9
cyano,N#CCSCc1ccccc1,[CH2]C#N + [S]Cc1ccccc1,67.8
dimethylamino,CN(C)CSCc1ccccc1,[CH2]N(C)C + [S]Cc1ccccc1,69.2
formyl,O=CCSCc1ccccc1,[CH2]C=O + [S]Cc1ccccc1,69.5
methylthio,CSCSCc1ccccc1,[CH2]SC + [S]Cc1ccccc1,69.6
amino,NCSCc1ccccc1,[CH2]N + [S]Cc1ccccc1,69.8
mercapto,SCSCc1ccccc1,[CH2]S + [S]Cc1ccccc1,70.0
acetyl,CC(=O)CSCc1ccccc1,[CH2]C(C)=O + [S]Cc1ccccc1,71.0
acetamido,CC(=O)NCSCc1ccccc1,[CH2]NC(C)=O + [S]Cc1ccccc1,71.1
carboxy,O=C(O)CSCc1ccccc1,[CH2]C(=O)O + [S]Cc1ccccc1,71.3
methoxycarbonyl,COC(=O)CSCc1ccccc1,[CH2]C(=O)OC + [S]Cc1ccccc1,71.7
cyclopropyl,c1ccc(CSCC2CC2)cc1,[S]Cc1ccccc1 + [CH2]C1CC1,73.0
carbamoyl,NC(=O)CSCc1ccccc1,[CH2]C(N)=O + [S]Cc1ccccc1,73.7
methoxy,COCSCc1ccccc1,[CH2]OC + [S]Cc1ccccc1,73.9
chloro,ClCSCc1ccccc1,[CH2]Cl + [S]Cc1ccccc1,74.0
hydroxy,OCSCc1ccccc1,[CH2]O + [S]Cc1ccccc1,74.3
oxiranyl,c1ccc(CSCC2CO2)cc1,[S]Cc1ccccc1 + [CH2]C1CO1,74.4
methyl,CCSCc1ccccc1,[CH2]C + [S]Cc1ccccc1,74.9
H,CSCc1ccccc1,[CH3] + [S]Cc1ccccc1,75.0
acetoxy,CC(=O)OCSCc1ccccc1,[CH2]OC(C)=O + [S]Cc1ccccc1,75.1
nitro,O=[N+]([O-])CSCc1ccccc1,[CH2][N+](=O)[O-] + [S]Cc1ccccc1,75.3
ethyl,CCCSCc1ccccc1,[CH2]CC + [S]Cc1ccccc1,75.5
bromo,BrCSCc1ccccc1,[CH2]Br + [S]Cc1ccccc1,75.6
tert-butyl,CC(C)(C)CSCc1ccccc1,[CH2]C(C)(C)C + [S]Cc1ccccc1,75.8
isopropyl,CC(C)CSCc1ccccc1,[CH2]C(C)C + [S]Cc1ccccc1,76.1
aminomethyl,NCCSCc1ccccc1,[CH2]CN + [S]Cc1ccccc1,76.6
trifluoromethyl,FC(F)(F)CSCc1ccccc1,[CH2]C(F)(F)F + [S]Cc1ccccc1,77.1
fluoro,FCSCc1ccccc1,[CH2]F + [S]Cc1ccccc1,77.2
benzyl,c1ccc(CCSCc2ccccc2)cc1,[CH2]Cc1ccccc1 + [S]Cc1ccccc1,77.3
hydroxymethyl,OCCSCc1ccccc1,[CH2]CO + [S]Cc1ccccc1,77.4
methylsulfonyl,CS(=O)(=O)CSCc1ccccc1,[CH2]S(C)(=O)=O + [S]Cc1ccccc1,80.2

substituent,molecule,product,bond dissociation enthalpy (kcal/mol)
phenyl,c1ccc(-c2ccc(-c3ccccc3)o2)cc1,[c]1cc(-c2ccccc2)oc1-c1ccccc1 + [H],119.6
tert-butyl,CC(C)(C)c1ccc(-c2ccccc2)o1,CC(C)(C)c1[c]cc(-c2ccccc2)o1 + [H],119.6
isopropyl,CC(C)c1ccc(-c2ccccc2)o1,CC(C)c1[c]cc(-c2ccccc2)o1 + [H],119.7
ethyl,CCc1ccc(-c2ccccc2)o1,CCc1[c]cc(-c2ccccc2)o1 + [H],119.8
aminomethyl,NCc1ccc(-c2ccccc2)o1,NCc1[c]cc(-c2ccccc2)o1 + [H],119.8
methyl,Cc1ccc(-c2ccccc2)o1,Cc1[c]cc(-c2ccccc2)o1 + [H],119.8
hydroxymethyl,OCc1ccc(-c2ccccc2)o1,OCc1[c]cc(-c2ccccc2)o1 + [H],119.9
H,(2-furyl)benzene (c1ccc(-c2ccco2)cc1),[c]1coc(-c2ccccc2)c1 + [H],119.9
vinyl,C=Cc1ccc(-c2ccccc2)o1,C=Cc1[c]cc(-c2ccccc2)o1 + [H],120.0
cyclopropyl,c1ccc(-c2ccc(C3CC3)o2)cc1,[c]1cc(-c2ccccc2)oc1C1CC1 + [H],120.0
methylthio,CSc1ccc(-c2ccccc2)o1,CSc1[c]cc(-c2ccccc2)o1 + [H],120.2
benzyl,c1ccc(Cc2ccc(-c3ccccc3)o2)cc1,[c]1cc(-c2ccccc2)oc1Cc1ccccc1 + [H],120.2
mercapto,Sc1ccc(-c2ccccc2)o1,Sc1[c]cc(-c2ccccc2)o1 + [H],120.3
dimethylamino,CN(C)c1ccc(-c2ccccc2)o1,CN(C)c1[c]cc(-c2ccccc2)o1 + [H],120.4
formyl,O=Cc1ccc(-c2ccccc2)o1,O=Cc1[c]cc(-c2ccccc2)o1 + [H],120.4
ethynyl,C#Cc1ccc(-c2ccccc2)o1,C#Cc1[c]cc(-c2ccccc2)o1 + [H],120.5
acetyl,CC(=O)c1ccc(-c2ccccc2)o1,CC(=O)c1[c]cc(-c2ccccc2)o1 + [H],120.6
amino,Nc1ccc(-c2ccccc2)o1,Nc1[c]cc(-c2ccccc2)o1 + [H],120.6
methoxycarbonyl,COC(=O)c1ccc(-c2ccccc2)o1,COC(=O)c1[c]cc(-c2ccccc2)o1 + [H],120.6
carboxy,O=C(O)c1ccc(-c2ccccc2)o1,O=C(O)c1[c]cc(-c2ccccc2)o1 + [H],120.7
methoxy,COc1ccc(-c2ccccc2)o1,COc1[c]cc(-c2ccccc2)o1 + [H],120.9
cyano,N#Cc1ccc(-c2ccccc2)o1,N#Cc1[c]cc(-c2ccccc2)o1 + [H],121.0
trifluoromethyl,FC(F)(F)c1ccc(-c2ccccc2)o1,FC(F)(F)c1[c]cc(-c2ccccc2)o1 + [H],121.1
bromo,Brc1ccc(-c2ccccc2)o1,Brc1[c]cc(-c2ccccc2)o1 + [H],121.1
acetoxy,CC(=O)Oc1ccc(-c2ccccc2)o1,CC(=O)Oc1[c]cc(-c2ccccc2)o1 + [H],121.1
chloro,Clc1ccc(-c2ccccc2)o1,Clc1[c]cc(-c2ccccc2)o1 + [H],121.2
carbamoyl,NC(=O)c1ccc(-c2ccccc2)o1,NC(=O)c1[c]cc(-c2ccccc2)o1 + [H],121.3
acetamido,CC(=O)Nc1ccc(-c2ccccc2)o1,CC(=O)Nc1[c]cc(-c2ccccc2)o1 + [H],121.3
methylsulfonyl,CS(=O)(=O)c1ccc(-c2ccccc2)o1,CS(=O)(=O)c1[c]cc(-c2ccccc2)o1 + [H],121.6
hydroxy,Oc1ccc(-c2ccccc2)o1,Oc1[c]cc(-c2ccccc2)o1 + [H],121.6
fluoro,Fc1ccc(-c2ccccc2)o1,Fc1[c]cc(-c2ccccc2)o1 + [H],122.0
nitro,O=[N+]([O-])c1ccc(-c2ccccc2)o1,O=[N+]([O-])c1[c]cc(-c2ccccc2)o1 + [H],122.1